Conformers, calculated (isolated molecules, atoms numbered as in the SMILES, hydrogens last, machine-learned potential, ±0.4 kJ/mol)

CC(C)(CCc1nc(C(F)(F)F)ns1)c1cccnc1

{"conformer": "1", "shape": "C1-C2-C4-C5 172°; C2-C4-C5-C6 -86°; C4-C5-C6-N7 -51°; N7-C8-C9-F10 -173°; C1-C2-C15-C16 -58°", "energy_above_the_lowest_kj_per_mol": 0.00}
{"conformer": "2", "shape": "C1-C2-C4-C5 47°; C2-C4-C5-C6 56°; C4-C5-C6-N7 -110°; N7-C8-C9-F10 -58°; C1-C2-C15-C16 -6°", "energy_above_the_lowest_kj_per_mol": 2.77}
{"conformer": "3", "shape": "C1-C2-C4-C5 177°; C2-C4-C5-C6 -177°; C4-C5-C6-N7 -75°; N7-C8-C9-F10 173°; C1-C2-C15-C16 119°", "energy_above_the_lowest_kj_per_mol": 8.07}
{"conformer": "4", "shape": "C1-C2-C4-C5 -70°; C2-C4-C5-C6 76°; C4-C5-C6-N7 48°; N7-C8-C9-F10 179°; C1-C2-C15-C16 -177°", "energy_above_the_lowest_kj_per_mol": 9.09}
{"conformer": "5", "shape": "C1-C2-C4-C5 -66°; C2-C4-C5-C6 79°; C4-C5-C6-N7 42°; N7-C8-C9-F10 178°; C1-C2-C15-C16 -177°", "energy_above_the_lowest_kj_per_mol": 9.36}

CC(C)(CCl)[C@H]1CC[C@H](/C=C/NC(=O)c2nnno2)S1

{"conformer": "1", "shape": "C1-C2-C4-Cl5 -62°; C1-C2-C6-C7 178°; C8-C9-C10-C11 129°; C10-C11-N12-C13 3°; C11-N12-C13-O14 -1°", "energy_above_the_lowest_kj_per_mol": 0.00}
{"conformer": "2", "shape": "C1-C2-C4-Cl5 63°; C1-C2-C6-C7 68°; C8-C9-C10-C11 125°; C10-C11-N12-C13 178°; C11-N12-C13-O14 0°", "energy_above_the_lowest_kj_per_mol": 0.03}
{"conformer": "3", "shape": "C1-C2-C4-Cl5 179°; C1-C2-C6-C7 -61°; C8-C9-C10-C11 5°; C10-C11-N12-C13 -178°; C11-N12-C13-O14 0°", "energy_above_the_lowest_kj_per_mol": 1.31}
{"conformer": "4", "shape": "C1-C2-C4-Cl5 178°; C1-C2-C6-C7 -62°; C8-C9-C10-C11 -113°; C10-C11-N12-C13 -3°; C11-N12-C13-O14 1°", "energy_above_the_lowest_kj_per_mol": 3.32}
{"conformer": "5", "shape": "C1-C2-C4-Cl5 -164°; C1-C2-C6-C7 -177°; C8-C9-C10-C11 127°; C10-C11-N12-C13 180°; C11-N12-C13-O14 -1°", "energy_above_the_lowest_kj_per_mol": 4.54}

CC(C)(CCl)[C@H]1CC[C@@H](/C=C\NC(=O)c2nnno2)S1

{"conformer": "1", "shape": "C1-C2-C4-Cl5 62°; C1-C2-C6-C7 63°; C8-C9-C10-C11 134°; C10-C11-N12-C13 179°; C11-N12-C13-O14 -4°", "energy_above_the_lowest_kj_per_mol": 0.00}
{"conformer": "2", "shape": "C1-C2-C4-Cl5 -63°; C1-C2-C6-C7 -176°; C8-C9-C10-C11 -140°; C10-C11-N12-C13 177°; C11-N12-C13-O14 -1°", "energy_above_the_lowest_kj_per_mol": 8.30}
{"conformer": "3", "shape": "C1-C2-C4-Cl5 -59°; C1-C2-C6-C7 68°; C8-C9-C10-C11 -149°; C10-C11-N12-C13 174°; C11-N12-C13-O14 -2°", "energy_above_the_lowest_kj_per_mol": 9.37}
{"conformer": "4", "shape": "C1-C2-C4-Cl5 -59°; C1-C2-C6-C7 63°; C8-C9-C10-C11 -142°; C10-C11-N12-C13 179°; C11-N12-C13-O14 -1°", "energy_above_the_lowest_kj_per_mol": 9.98}
{"conformer": "5", "shape": "C1-C2-C4-Cl5 -61°; C1-C2-C6-C7 -57°; C8-C9-C10-C11 -148°; C10-C11-N12-C13 176°; C11-N12-C13-O14 -2°", "energy_above_the_lowest_kj_per_mol": 11.64}

CC(C)(CCl)[C@H]1CCNC[C@H]1C(F)(F)F

{"conformer": "1", "shape": "C1-C2-C4-Cl5 64°; C1-C2-C6-C7 68°; C10-C11-C12-F13 83°; C2 on C6 equatorial; C12 on C11 axial", "energy_above_the_lowest_kj_per_mol": 0.00}
{"conformer": "2", "shape": "C1-C2-C4-Cl5 -56°; C1-C2-C6-C7 -175°; C10-C11-C12-F13 -158°; C2 on C6 equatorial; C12 on C11 axial", "energy_above_the_lowest_kj_per_mol": 7.23}
{"conformer": "3", "shape": "C1-C2-C4-Cl5 -163°; C1-C2-C6-C7 -176°; C10-C11-C12-F13 84°; C2 on C6 equatorial; C12 on C11 axial", "energy_above_the_lowest_kj_per_mol": 12.91}
{"conformer": "4", "shape": "C1-C2-C4-Cl5 49°; C1-C2-C6-C7 -50°; C10-C11-C12-F13 -39°; C2 on C6 equatorial; C12 on C11 axial", "energy_above_the_lowest_kj_per_mol": 16.94}
{"conformer": "5", "shape": "C1-C2-C4-Cl5 -178°; C1-C2-C6-C7 -48°; C10-C11-C12-F13 -168°", "energy_above_the_lowest_kj_per_mol": 24.53}

CC(C)(CCl)[C@H]1CCNC[C@@H]1C(F)(F)F

{"conformer": "1", "shape": "C1-C2-C4-Cl5 178°; C1-C2-C6-C7 -76°; C10-C11-C12-F13 -81°; C2 on C6 equatorial; C12 on C11 equatorial", "energy_above_the_lowest_kj_per_mol": 0.00}
{"conformer": "2", "shape": "C1-C2-C4-Cl5 178°; C1-C2-C6-C7 -76°; C10-C11-C12-F13 41°; C2 on C6 equatorial; C12 on C11 equatorial", "energy_above_the_lowest_kj_per_mol": 3.65}
{"conformer": "3", "shape": "C1-C2-C4-Cl5 -66°; C1-C2-C6-C7 37°; C10-C11-C12-F13 -76°; C2 on C6 equatorial; C12 on C11 equatorial", "energy_above_the_lowest_kj_per_mol": 5.14}
{"conformer": "4", "shape": "C1-C2-C4-Cl5 -64°; C1-C2-C6-C7 32°; C10-C11-C12-F13 162°; C2 on C6 equatorial; C12 on C11 equatorial", "energy_above_the_lowest_kj_per_mol": 6.44}
{"conformer": "5", "shape": "C1-C2-C4-Cl5 53°; C1-C2-C6-C7 153°; C10-C11-C12-F13 43°; C2 on C6 equatorial; C12 on C11 equatorial", "energy_above_the_lowest_kj_per_mol": 9.55}

CC(C)(CCl)[C@H]1CS[C@H](S(C)(=O)=O)CC[C@H]1F

{"conformer": "1", "shape": "C1-C2-C4-Cl5 -176°; C1-C2-C6-C7 -54°; S8-C9-S10-C11 66°", "energy_above_the_lowest_kj_per_mol": 0.00}
{"conformer": "2", "shape": "C1-C2-C4-Cl5 -61°; C1-C2-C6-C7 -170°; S8-C9-S10-C11 49°", "energy_above_the_lowest_kj_per_mol": 3.25}
{"conformer": "3", "shape": "C1-C2-C4-Cl5 55°; C1-C2-C6-C7 49°; S8-C9-S10-C11 66°", "energy_above_the_lowest_kj_per_mol": 5.08}
{"conformer": "4", "shape": "C1-C2-C4-Cl5 -44°; C1-C2-C6-C7 69°; S8-C9-S10-C11 51°", "energy_above_the_lowest_kj_per_mol": 6.16}
{"conformer": "5", "shape": "C1-C2-C4-Cl5 179°; C1-C2-C6-C7 -51°; S8-C9-S10-C11 52°", "energy_above_the_lowest_kj_per_mol": 8.43}